# Bonds broken and formed, computed (gas phase, 298.15 K, bond dissociation enthalpies in kJ/mol, from a machine-learned potential, ±2 kJ/mol)

O=C(O)CC1CCC1=O + CCl → C + O=C(O)C(Cl)C1CCC1=O: ΔH -0.8 kJ/mol
  broken: H-C in O=C(O)CC1CCC1=O 392.3, C-Cl in CCl 349.7
  formed: H-C in C 438.0, C-Cl in O=C(O)C(Cl)C1CCC1=O 304.8